Calculated positions (bohr) and forces (hartree/bohr, ±0.00018), a distorted molecule. Atoms in the order of the SMILES, hydrogens last

# CC(=O)[C@H](CC=O)CC(F)(F)F

Energy above the relaxed shape: 0.0526 hartree

Positions:
C1 -3.657 -2.311 0.097
C2 -1.603 -0.780 -1.295
O3 -1.458 -0.724 -3.611
C4 0.377 0.555 0.231
C5 0.392 3.270 -0.656
C6 -1.950 4.819 -0.256
O7 -3.980 3.886 0.686
C8 3.007 -0.675 -0.007
C9 3.169 -3.107 1.101
F10 5.317 -4.107 1.015
F11 1.705 -4.960 0.173
F12 2.398 -3.253 3.578
H13 -2.964 -3.652 1.419
H14 -4.694 -3.397 -1.327
H15 -4.960 -0.779 0.739
H16 -0.365 0.582 2.269
H17 1.813 4.232 0.403
H18 0.887 3.430 -2.679
H19 -1.834 6.722 -0.917
H20 3.328 -0.950 -1.874
H21 4.298 0.782 1.013

Forces:
C1 -0.0133 0.0321 -0.0418
C2 -0.0071 -0.0385 -0.0224
O3 -0.0046 0.0029 0.0217
C4 -0.0308 0.0057 0.0356
C5 0.0029 0.0071 -0.0095
C6 -0.0701 -0.0696 0.0327
O7 0.0733 0.0397 -0.0331
C8 -0.0240 0.0848 0.0513
C9 -0.0576 -0.0668 0.0667
F10 0.0903 -0.0118 -0.0030
F11 -0.0277 0.0064 -0.0370
F12 0.0080 0.0271 0.0063
H13 0.0076 0.0005 0.0208
H14 0.0027 0.0040 0.0001
H15 0.0092 -0.0186 0.0102
H16 0.0180 -0.0033 -0.0255
H17 0.0174 0.0130 0.0050
H18 -0.0003 -0.0018 0.0072
H19 -0.0041 0.0192 -0.0018
H20 0.0211 0.0024 -0.0605
H21 -0.0109 -0.0350 -0.0230